Calculated geometry (isolated molecules, Å, at the energy minimum):

**CN[C@@H]1CC[C@@H](F)[C@H](C(F)(F)F)C1, C8H13F4N**

Rotational constants (GHz): 1.278, 0.495, 0.392

26
CN[C@@H]1CC[C@@H](F)[C@H](C(F)(F)F)C1
C 1.634 -2.870 0.809
N 0.914 -2.120 -0.210
C 0.619 -0.748 0.174
C -0.463 -0.702 1.246
C -0.828 0.738 1.580
C -1.283 1.489 0.349
F -1.557 2.802 0.711
C -0.214 1.463 -0.735
C -0.656 2.178 -1.996
F -0.865 3.479 -1.809
F 0.273 2.068 -2.959
F -1.791 1.657 -2.488
C 0.157 0.014 -1.059
H 1.962 -3.818 0.389
H 0.974 -3.095 1.645
H 2.511 -2.339 1.200
H 1.466 -2.107 -1.058
H 1.516 -0.246 0.579
H -1.335 -1.244 0.870
H -0.131 -1.213 2.149
H 0.038 1.261 1.994
H -1.620 0.779 2.327
H -2.211 1.066 -0.041
H 0.661 2.005 -0.368
H -0.709 -0.503 -1.479
H 0.940 0.004 -1.817

**CN[C@@H]1CC[C@H](F)[C@H](C(F)(F)F)C1, C8H13F4N**

Rotational constants (GHz): 1.336, 0.494, 0.415

26
CN[C@@H]1CC[C@H](F)[C@H](C(F)(F)F)C1
C -2.957 0.312 1.633
N -1.557 0.702 1.566
C -0.873 0.229 0.373
C -0.656 -1.279 0.429
C 0.129 -1.769 -0.784
C 1.452 -1.045 -0.920
F 2.241 -1.354 0.186
C 1.233 0.461 -0.969
C 2.517 1.234 -1.168
F 3.214 0.765 -2.213
F 3.321 1.203 -0.107
F 2.254 2.526 -1.425
C 0.468 0.944 0.259
H -3.434 0.832 2.460
H -3.514 0.535 0.712
H -3.041 -0.755 1.827
H -1.497 1.712 1.591
H -1.462 0.453 -0.536
H -0.113 -1.512 1.346
H -1.612 -1.799 0.472
H 0.322 -2.838 -0.714
H -0.444 -1.602 -1.700
H 2.001 -1.382 -1.799
H 0.645 0.661 -1.869
H 1.052 0.743 1.157
H 0.312 2.022 0.195

**CN[C@@H]1CC[C@@H](N(C)C)O1, C7H16N2O**

Rotational constants (GHz): 2.107, 0.902, 0.751

26
CN[C@@H]1CC[C@@H](N(C)C)O1
C 2.240 -1.485 1.789
N 1.386 -2.096 0.777
C 0.271 -1.293 0.412
C -0.629 -1.930 -0.629
C -1.363 -0.729 -1.207
C -0.343 0.411 -1.099
N -0.916 1.673 -0.713
C 0.030 2.763 -0.905
C -1.419 1.698 0.652
O 0.677 -0.051 -0.195
H 2.651 -0.519 1.484
H 3.058 -2.162 2.024
H 1.656 -1.338 2.697
H 1.924 -2.305 -0.054
H -0.287 -1.066 1.329
H -0.000 -2.408 -1.384
H -1.283 -2.685 -0.199
H -2.250 -0.499 -0.620
H -1.680 -0.866 -2.237
H 0.150 0.580 -2.057
H 0.896 2.690 -0.236
H 0.384 2.760 -1.935
H -0.473 3.711 -0.719
H -2.167 0.924 0.805
H -0.619 1.562 1.391
H -1.894 2.660 0.831

**CN[C@@H]1CC[C@H](N(C)C)O1, C7H16N2O**

Rotational constants (GHz): 1.901, 1.125, 0.855

26
CN[C@@H]1CC[C@H](N(C)C)O1
C -2.671 -0.234 1.476
N -1.976 0.641 0.543
C -0.718 1.115 1.027
C -0.037 2.039 0.011
C 1.381 1.488 -0.104
C 1.173 0.020 0.243
N 0.629 -0.746 -0.879
C 0.267 -2.086 -0.432
C 1.609 -0.864 -1.949
O 0.245 0.065 1.301
H -2.912 0.329 2.377
H -3.605 -0.567 1.029
H -2.088 -1.112 1.772
H -1.822 0.174 -0.342
H -0.890 1.593 1.992
H -0.562 1.969 -0.939
H -0.064 3.076 0.336
H 1.830 1.662 -1.077
H 2.032 1.923 0.654
H 2.077 -0.468 0.635
H -0.155 -2.639 -1.269
H -0.469 -2.027 0.363
H 1.139 -2.641 -0.054
H 1.843 0.107 -2.375
H 2.545 -1.329 -1.601
H 1.197 -1.487 -2.739